Calculated positions (bohr), molecules relaxed and distorted. Atoms in the order of the SMILES, hydrogens last

## O=C(O)C/N=C\C=C\CCl

0.0549 hartree higher:
{"atoms": ["O", "C", "O", "C", "N", "C", "C", "C", "C", "Cl", "H", "H", "H", "H", "H", "H", "H", "H"],
 "positions": [[-6.525, 3.478, 3.243], [-4.764, 2.366, 3.817], [-4.232, 1.68, 6.051], [-2.856, 1.525, 1.792], [-0.938, 0.107, 3.108], [0.973, -0.858, 1.531], [1.248, -0.566, -1.1], [3.261, -1.584, -2.112], [4.004, -1.586, -4.941], [1.678, -0.111, -6.857], [-2.666, 0.641, 6.068], [-2.131, 3.076, 0.901], [-3.871, 0.259, 0.327], [2.508, -1.915, 2.699], [-0.216, 0.183, -2.225], [4.703, -2.692, -1.131], [3.97, -3.615, -5.796], [5.626, -0.642, -5.373]]}

Relaxed:
{"atoms": ["O", "C", "O", "C", "N", "C", "C", "C", "C", "Cl", "H", "H", "H", "H", "H", "H", "H", "H"],
 "positions": [[-6.591, 3.465, 3.258], [-4.734, 2.282, 3.798], [-4.175, 1.602, 6.162], [-2.827, 1.436, 1.817], [-0.78, 0.035, 2.994], [1.009, -0.842, 1.64], [1.296, -0.62, -1.094], [3.292, -1.642, -2.256], [3.854, -1.582, -5.015], [1.552, 0.038, -6.843], [-2.588, 0.671, 6.054], [-2.152, 3.133, 0.857], [-3.85, 0.301, 0.432], [2.488, -1.872, 2.63], [-0.119, 0.379, -2.178], [4.696, -2.64, -1.138], [3.974, -3.494, -5.761], [5.656, -0.651, -5.357]]}

## C[C@H](CC=O)OC(=O)C[Si](C)(C)C

0.0194 hartree higher:
{"atoms": ["C", "C", "C", "C", "O", "O", "C", "O", "C", "Si", "C", "C", "C", "H", "H", "H", "H", "H", "H", "H", "H", "H", "H", "H", "H", "H", "H", "H", "H", "H", "H"],
 "positions": [[5.613, 0.959, 3.61], [4.361, -0.414, 1.443], [4.619, 0.959, -1.062], [7.244, 0.907, -2.14], [9.013, -0.184, -1.199], [1.715, -0.59, 2.093], [0.374, -2.379, 0.865], [1.281, -3.759, -0.711], [-2.335, -2.336, 1.622], [-4.27, -0.221, -0.525], [-7.614, -0.391, 0.573], [-3.059, 3.082, -0.28], [-3.98, -1.392, -3.833], [7.631, 1.108, 3.258], [5.319, -0.065, 5.368], [4.819, 2.85, 3.815], [5.108, -2.321, 1.25], [4.028, 2.933, -0.883], [3.385, 0.093, -2.475], [7.481, 1.944, -3.938], [-3.08, -4.248, 1.467], [-2.529, -1.669, 3.56], [-8.829, 0.795, -0.599], [-8.334, -2.319, 0.471], [-7.799, 0.255, 2.522], [-1.097, 3.204, -0.9], [-4.175, 4.357, -1.453], [-3.145, 3.763, 1.663], [-5.068, -0.212, -5.126], [-1.621, -1.382, -4.577], [-4.669, -3.328, -4.0]]}

Relaxed:
{"atoms": ["C", "C", "C", "C", "O", "O", "C", "O", "C", "Si", "C", "C", "C", "H", "H", "H", "H", "H", "H", "H", "H", "H", "H", "H", "H", "H", "H", "H", "H", "H", "H"],
 "positions": [[5.613, 0.959, 3.61], [4.361, -0.414, 1.443], [4.619, 0.959, -1.062], [7.244, 0.907, -2.14], [9.013, -0.184, -1.199], [1.715, -0.59, 2.093], [0.374, -2.379, 0.865], [1.281, -3.759, -0.711], [-2.335, -2.336, 1.622], [-4.27, -0.221, -0.525], [-7.614, -0.391, 0.573], [-3.059, 3.082, -0.28], [-3.98, -1.392, -3.833], [7.631, 1.108, 3.258], [5.319, -0.065, 5.368], [4.819, 2.85, 3.815], [5.108, -2.321, 1.25], [4.028, 2.933, -0.883], [3.385, 0.093, -2.475], [7.481, 1.944, -3.938], [-3.08, -4.248, 1.467], [-2.529, -1.669, 3.56], [-8.829, 0.795, -0.599], [-8.334, -2.319, 0.471], [-7.799, 0.255, 2.522], [-1.097, 3.204, -0.9], [-4.175, 4.357, -1.453], [-3.145, 3.763, 1.663], [-5.068, -0.212, -5.126], [-2.014, -1.384, -4.451], [-4.669, -3.328, -4.0]]}

## CCCC#CP(C)C

0.0055 hartree higher:
{"atoms": ["C", "C", "C", "C", "C", "P", "C", "C", "H", "H", "H", "H", "H", "H", "H", "H", "H", "H", "H", "H", "H"],
 "positions": [[-4.115, 2.654, 1.736], [-2.924, 4.152, -0.409], [-2.457, 2.493, -2.769], [-0.588, 0.458, -2.287], [0.931, -1.191, -1.819], [3.081, -3.669, -1.326], [5.687, -1.93, 0.024], [1.692, -5.08, 1.535], [-5.939, 1.862, 1.191], [-2.861, 1.14, 2.307], [-4.323, 3.963, 3.425], [-1.163, 4.973, 0.132], [-4.221, 5.666, -0.988], [-1.747, 3.617, -4.308], [-4.247, 1.654, -3.391], [5.067, -0.81, 1.67], [6.547, -0.597, -1.314], [7.158, -3.193, 0.656], [-0.087, -5.95, 0.983], [1.444, -3.664, 2.986], [3.014, -6.612, 2.246]]}

Relaxed:
{"atoms": ["C", "C", "C", "C", "C", "P", "C", "C", "H", "H", "H", "H", "H", "H", "H", "H", "H", "H", "H", "H", "H"],
 "positions": [[-4.091, 2.684, 1.728], [-2.929, 4.145, -0.455], [-2.451, 2.479, -2.771], [-0.629, 0.464, -2.284], [0.9, -1.181, -1.81], [3.083, -3.666, -1.371], [5.699, -1.88, 0.055], [1.74, -5.088, 1.502], [-5.907, 1.878, 1.186], [-2.86, 1.136, 2.303], [-4.399, 3.899, 3.359], [-1.145, 4.996, 0.132], [-4.179, 5.688, -1.017], [-1.766, 3.628, -4.341], [-4.231, 1.631, -3.388], [5.072, -0.757, 1.661], [6.525, -0.636, -1.362], [7.145, -3.21, 0.669], [-0.047, -5.995, 1.038], [1.429, -3.684, 2.975], [3.038, -6.531, 2.191]]}